Distorted molecules: calculated positions (Å) and forces (eV/Å, ±0.009); atoms in the order of the SMILES, hydrogens last

# Cc1cccnc1C

Energy above the relaxed shape: 0.522 eV

atom x y z Fx Fy Fz
C1 1.635 -0.095 1.113 -0.005 0.031 -0.023
C2 0.452 0.301 0.278 0.053 -0.026 0.014
C3 0.188 1.631 -0.017 0.001 -0.016 -0.009
C4 -0.917 1.958 -0.794 0.003 0.034 0.007
C5 -1.721 0.927 -1.250 -0.028 -0.015 -0.037
N6 -1.492 -0.361 -0.979 0.006 -0.059 0.033
C7 -0.428 -0.669 -0.231 0.018 -0.018 0.208
C8 -0.206 -2.124 0.052 0.014 -0.537 3.220
H9 1.325 -0.631 2.009 -0.007 -0.009 -0.001
H10 2.305 -0.754 0.560 -0.011 0.002 0.014
H11 2.200 0.783 1.420 0.000 0.002 -0.009
H12 0.844 2.405 0.359 0.005 0.011 0.006
H13 -1.148 2.984 -1.038 0.001 -0.015 -0.001
H14 -2.592 1.133 -1.859 0.010 0.003 0.007
H15 -1.002 -2.705 -0.404 -0.032 -0.039 0.181
H16 0.752 -2.462 -0.346 0.016 -0.024 0.228
H17 -0.191 -2.359 1.340 -0.043 0.676 -3.837

Bond to hydrogen, length, relaxed length, force on H away from its neighbour:
C1–H9 1.089 1.089 0.006
C1–H10 1.090 1.090 -0.015
C1–H11 1.088 1.088 -0.001
C3–H12 1.082 1.082 0.013
C4–H13 1.080 1.080 -0.014
C5–H14 1.083 1.083 -0.011
C8–H15 1.086 1.086 -0.032
C8–H16 1.091 1.091 -0.062
C8–H17 1.309 1.092 -3.896

# N#CC(C#N)Cc1ccc(C(F)(F)F)cc1

Energy above the relaxed shape: 0.859 eV

atom x y z Fx Fy Fz
N1 3.372 -1.629 -0.078 0.067 0.030 -0.043
C2 2.347 -2.113 0.143 0.154 0.067 0.207
C3 1.049 -2.701 0.496 2.308 1.040 3.442
C4 0.359 -3.041 -0.617 -7.658 -3.597 -11.222
N5 -0.350 -3.364 -1.620 5.055 2.318 7.156
C6 0.229 -1.742 1.396 -0.048 0.152 0.285
C7 -0.098 -0.436 0.727 0.021 -0.006 -0.003
C8 -1.271 -0.298 -0.016 0.008 -0.012 0.002
C9 -1.561 0.897 -0.656 -0.014 0.014 -0.004
C10 -0.674 1.964 -0.557 -0.022 0.001 -0.011
C11 -1.021 3.271 -1.206 -0.011 0.028 0.000
F12 -1.845 3.996 -0.434 0.016 -0.008 -0.003
F13 -1.645 3.095 -2.375 -0.001 -0.011 -0.007
F14 0.059 4.021 -1.437 -0.006 -0.009 0.008
C15 0.498 1.840 0.178 0.040 0.011 0.021
C16 0.782 0.640 0.818 -0.008 0.002 -0.008
H17 1.248 -3.619 1.053 0.098 -0.004 0.204
H18 -0.684 -2.266 1.676 0.021 -0.007 -0.022
H19 0.812 -1.572 2.301 -0.009 0.012 0.000
H20 -1.956 -1.130 -0.099 -0.005 -0.005 -0.001
H21 -2.468 1.000 -1.233 0.004 -0.002 -0.002
H22 1.185 2.670 0.247 -0.010 -0.013 0.002
H23 1.698 0.541 1.385 0.001 0.001 0.000

Bond to hydrogen, length, relaxed length, force on H away from its neighbour:
C3–H17 1.092 1.092 0.125
C6–H18 1.089 1.089 -0.020
C6–H19 1.090 1.090 -0.003
C8–H20 1.081 1.081 0.007
C9–H21 1.080 1.080 -0.002
C15–H22 1.080 1.080 -0.016
C16–H23 1.082 1.082 0.001